Computed tautomers (gas phase, 298.15 K, from a machine-learned potential, ±1.5 kJ/mol)

tautomer A: tautomer B, ΔH (A to B) (kJ/mol), ΔG (A to B) (kJ/mol)
- O=Cc1cc(F)n[nH]1: O=CC1C=C(F)N=N1, 135.5, 133.1
- O=Cc1cc(F)n[nH]1: O=Cc1cc(F)[nH]n1, 14.3, 13.9
- O=Cc1cc(F)n[nH]1: OC=C1C=C(F)N=N1, 98.2, 99.1
- O=Cc1cc(O)[nH]n1: O=CC1C=C(O)N=N1, 116.7, 115.5
- O=Cc1cc(O)[nH]n1: O=CC1=NNC(=O)C1, -6.4, -7.1
- O=Cc1cc(O)[nH]n1: O=CC1=NN=C(O)C1, 53.2, 53.6
- O=Cc1cc(O)[nH]n1: O=CC1CC(=O)N=N1, 81.8, 79.9